Calculated tautomers (gas phase, 298.15 K, ±2 kJ/mol)

tautomer A,tautomer B,ΔH (A to B) (kJ/mol),ΔG (A to B) (kJ/mol)
C=CN1CCC(C(C)(C)C)CC1=O,C=CN1CCC(C(C)(C)C)C=C1O,93,92